Calculated bond dissociation enthalpy by substituent (isolated molecules, 298.15 K, from a machine-learned potential, ±0.4 kcal/mol):

{"substituent": "acetamido", "molecule": "C=CC(N=C=O)NC(C)=O", "product": "C=[C]C(N=C=O)NC(C)=O + [H]", "bond_dissociation_enthalpy_kcal_per_mol": 111.0}
{"substituent": "4-nitrophenyl", "molecule": "C=CC(N=C=O)c1ccc([N+](=O)[O-])cc1", "product": "C=[C]C(N=C=O)c1ccc([N+](=O)[O-])cc1 + [H]", "bond_dissociation_enthalpy_kcal_per_mol": 110.2}
{"substituent": "chloromethyl", "molecule": "C=CC(CCl)N=C=O", "product": "C=[C]C(CCl)N=C=O + [H]", "bond_dissociation_enthalpy_kcal_per_mol": 110.4}
{"substituent": "4-methylphenyl", "molecule": "C=CC(N=C=O)c1ccc(C)cc1", "product": "C=[C]C(N=C=O)c1ccc(C)cc1 + [H]", "bond_dissociation_enthalpy_kcal_per_mol": 109.9}
{"substituent": "4-fluorophenyl", "molecule": "C=CC(N=C=O)c1ccc(F)cc1", "product": "C=[C]C(N=C=O)c1ccc(F)cc1 + [H]", "bond_dissociation_enthalpy_kcal_per_mol": 109.9}
{"substituent": "dimethylphosphino", "molecule": "C=CC(N=C=O)P(C)C", "product": "C=[C]C(N=C=O)P(C)C + [H]", "bond_dissociation_enthalpy_kcal_per_mol": 110.3}
{"substituent": "acetyl", "molecule": "C=CC(N=C=O)C(C)=O", "product": "C=[C]C(N=C=O)C(C)=O + [H]", "bond_dissociation_enthalpy_kcal_per_mol": 110.4}
{"substituent": "carboxymethyl", "molecule": "C=CC(CC(=O)O)N=C=O", "product": "C=[C]C(CC(=O)O)N=C=O + [H]", "bond_dissociation_enthalpy_kcal_per_mol": 109.6}

{"substituent": "H", "molecule": "Sc1ccncn1", "product": "Sc1c[c]ncn1 + [H]", "bond_dissociation_enthalpy_kcal_per_mol": 107.3}
{"substituent": "ethynyl", "molecule": "C#Cc1nccc(S)n1", "product": "C#Cc1n[c]cc(S)n1 + [H]", "bond_dissociation_enthalpy_kcal_per_mol": 107.4}
{"substituent": "carboxy", "molecule": "O=C(O)c1nccc(S)n1", "product": "O=C(O)c1n[c]cc(S)n1 + [H]", "bond_dissociation_enthalpy_kcal_per_mol": 108.9}
{"substituent": "isopropyl", "molecule": "CC(C)c1nccc(S)n1", "product": "CC(C)c1n[c]cc(S)n1 + [H]", "bond_dissociation_enthalpy_kcal_per_mol": 106.6}
{"substituent": "carbamoyl", "molecule": "NC(=O)c1nccc(S)n1", "product": "NC(=O)c1n[c]cc(S)n1 + [H]", "bond_dissociation_enthalpy_kcal_per_mol": 107.9}
{"substituent": "4-methylphenyl", "molecule": "Cc1ccc(-c2nccc(S)n2)cc1", "product": "Cc1ccc(-c2n[c]cc(S)n2)cc1 + [H]", "bond_dissociation_enthalpy_kcal_per_mol": 106.5}
{"substituent": "phenyl", "molecule": "Sc1ccnc(-c2ccccc2)n1", "product": "Sc1c[c]nc(-c2ccccc2)n1 + [H]", "bond_dissociation_enthalpy_kcal_per_mol": 106.7}
{"substituent": "dimethylphosphino", "molecule": "CP(C)c1nccc(S)n1", "product": "CP(C)c1n[c]cc(S)n1 + [H]", "bond_dissociation_enthalpy_kcal_per_mol": 106.7}

{"substituent": "ethyl", "molecule": "CCCC(=O)O", "product": "CCC[C]=O + [OH]", "bond_dissociation_enthalpy_kcal_per_mol": 109.4}
{"substituent": "2-hydroxyethyl", "molecule": "O=C(O)CCCO", "product": "O=[C]CCCO + [OH]", "bond_dissociation_enthalpy_kcal_per_mol": 109.9}
{"substituent": "2-furyl", "molecule": "2-carboxymethylfuran (O=C(O)Cc1ccco1)", "product": "O=[C]Cc1ccco1 + [OH]", "bond_dissociation_enthalpy_kcal_per_mol": 109.4}
{"substituent": "dimethylphosphino", "molecule": "CP(C)CC(=O)O", "product": "CP(C)C[C]=O + [OH]", "bond_dissociation_enthalpy_kcal_per_mol": 109.0}
{"substituent": "carboxymethyl", "molecule": "O=C(O)CCC(=O)O", "product": "O=[C]CCC(=O)O + [OH]", "bond_dissociation_enthalpy_kcal_per_mol": 110.3}
{"substituent": "4-aminophenyl", "molecule": "Nc1ccc(CC(=O)O)cc1", "product": "Nc1ccc(C[C]=O)cc1 + [OH]", "bond_dissociation_enthalpy_kcal_per_mol": 108.7}
{"substituent": "trifluoromethoxy", "molecule": "O=C(O)COC(F)(F)F", "product": "O=[C]COC(F)(F)F + [OH]", "bond_dissociation_enthalpy_kcal_per_mol": 109.0}
{"substituent": "bromo", "molecule": "O=C(O)CBr", "product": "O=[C]CBr + [OH]", "bond_dissociation_enthalpy_kcal_per_mol": 106.3}